**Calculated vibrations (isolated molecules, harmonic)**

NC(=O)C[C@@H](N=O)c1ccccc1, C9H10N2O2:

Frequencies (harmonic, cm-1): 29, 42, 58, 82, 89, 176, 229, 266, 308, 353, 364, 409, 427, 507, 538, 569, 609, 626, 674, 692, 710, 767, 827, 850, 859, 901, 933, 979, 989, 1008, 1019, 1050, 1086, 1097, 1133, 1174, 1195, 1202, 1206, 1255, 1296, 1330, 1344, 1367, 1426, 1456, 1488, 1535, 1588, 1632, 1634, 1654, 1771, 3061, 3076, 3112, 3172, 3179, 3190, 3200, 3210, 3599, 3734
Zero-point energy: 113.4 kcal/mol
Entropy at 298.15 K (vibrations below 60 cm^-1 counted as 60): 462.3 J/(mol K)
Rotational constants (GHz): 1.849, 0.429, 0.407

COC(=O)/C=N/CC(C)(C)C, C8H15NO2:

Frequencies (harmonic, cm-1): 30, 54, 66, 102, 157, 164, 212, 219, 255, 274, 279, 291, 313, 343, 369, 410, 436, 463, 582, 712, 745, 780, 882, 929, 946, 955, 958, 964, 984, 1040, 1073, 1079, 1100, 1186, 1219, 1223, 1254, 1292, 1320, 1340, 1356, 1384, 1402, 1404, 1430, 1482, 1485, 1487, 1493, 1495, 1498, 1507, 1511, 1513, 1527, 1703, 1778, 2972, 3023, 3026, 3031, 3059, 3060, 3065, 3097, 3100, 3101, 3107, 3114, 3127, 3146, 3182
Zero-point energy: 141.1 kcal/mol
Entropy at 298.15 K (vibrations below 60 cm^-1 counted as 60): 472.1 J/(mol K)
Rotational constants (GHz): 2.494, 0.463, 0.434

COC(=O)/C=N\CC(C)(C)C, C8H15NO2:

Frequencies (harmonic, cm-1): 12, 54, 102, 107, 151, 178, 191, 222, 244, 270, 273, 328, 332, 358, 401, 411, 419, 464, 576, 694, 743, 799, 890, 911, 952, 953, 956, 962, 970, 1000, 1038, 1062, 1070, 1186, 1213, 1216, 1247, 1254, 1305, 1328, 1378, 1398, 1401, 1409, 1427, 1444, 1478, 1484, 1493, 1496, 1497, 1507, 1510, 1512, 1528, 1697, 1788, 3022, 3022, 3024, 3029, 3067, 3070, 3094, 3097, 3098, 3105, 3116, 3119, 3140, 3150, 3185
Zero-point energy: 141.0 kcal/mol
Entropy at 298.15 K (vibrations below 60 cm^-1 counted as 60): 467.3 J/(mol K)
Rotational constants (GHz): 2.793, 0.457, 0.432